# Geometry and vibrations, computed (isolated molecules, Å, at the energy minimum)

## N#C[C@@H]1CC[C@H](Cl)C1=O, C6H6ClNO

Frequencies (harmonic, cm-1): 36, 133, 150, 188, 242, 339, 402, 489, 497, 555, 601, 650, 728, 829, 880, 938, 950, 1014, 1053, 1088, 1146, 1169, 1199, 1253, 1264, 1299, 1312, 1349, 1366, 1487, 1508, 1826, 2300, 3045, 3046, 3088, 3137, 3146, 3149
Zero-point energy: 3.028 eV
Entropy at 298.15 K (vibrations below 60 cm^-1 counted as 60): 378.9 J/(mol K)
Rotational constants (GHz): 2.058, 1.061, 0.976

15
N#C[C@@H]1CC[C@H](Cl)C1=O C6H6ClNO
H -0.02 -1.65 1.74
H -0.22 -2.08 0.03
C -1.04 -0.13 0.51
H -0.94 -0.03 -1.66
C -0.93 1.93 -0.96
H 2.11 -1.31 0.10
C 1.31 -0.63 0.35
H -0.99 0.59 1.32
C -0.56 0.53 -0.79
N -1.25 3.03 -1.06
Cl 1.91 0.42 1.67
O 1.73 0.76 -1.61
H -2.06 -0.49 0.44
C -0.02 -1.25 0.73
C 0.97 0.31 -0.81

## CC(=O)[C@@H]1CCCc2c1nnc1nn[nH]c21, C10H11N5O

Frequencies (harmonic, cm-1): 33, 58, 90, 151, 162, 176, 218, 242, 269, 326, 339, 378, 425, 446, 474, 486, 513, 539, 565, 628, 659, 688, 700, 708, 776, 809, 822, 876, 886, 928, 974, 980, 987, 1006, 1028, 1036, 1088, 1111, 1139, 1153, 1189, 1194, 1213, 1240, 1280, 1299, 1316, 1321, 1359, 1373, 1378, 1384, 1392, 1402, 1447, 1464, 1471, 1479, 1487, 1496, 1510, 1596, 1667, 1765, 3014, 3036, 3046, 3052, 3055, 3066, 3110, 3122, 3126, 3169, 3676
Zero-point energy: 5.769 eV
Entropy at 298.15 K (vibrations below 60 cm^-1 counted as 60): 468.7 J/(mol K)
Rotational constants (GHz): 1.089, 0.402, 0.324

27
CC(=O)[C@@H]1CCCc2c1nnc1nn[nH]c21 C10H11N5O
N 1.50 -3.04 0.81
N 1.46 0.28 -1.42
H 0.97 -3.60 1.45
N 3.27 -2.60 -0.35
N 2.76 -3.44 0.46
C -2.12 0.60 -0.51
C 0.11 -1.02 0.15
H -2.83 1.42 -0.53
H -3.11 -0.37 1.15
C 0.32 0.07 -0.69
H -1.77 0.67 1.60
C -2.11 -0.06 0.86
H -0.70 1.43 -1.92
H 1.67 2.37 0.37
N 2.47 -0.55 -1.37
H -1.68 -2.12 0.38
H -0.97 -1.60 1.89
C 1.20 -1.88 0.19
O -1.27 2.94 0.60
C -0.41 2.41 -0.08
C 0.97 2.99 -0.20
C 2.34 -1.60 -0.56
H 0.97 3.99 0.21
H 1.31 2.98 -1.23
H -2.42 -0.13 -1.27
C -0.74 1.13 -0.87
C -1.18 -1.27 0.87

## CS[C@@H](Br)C[Si](C)(C)C, C6H15BrSSi

Frequencies (harmonic, cm-1): 36, 60, 83, 108, 146, 150, 160, 164, 173, 177, 187, 199, 222, 242, 267, 274, 400, 582, 618, 653, 679, 694, 704, 714, 735, 758, 781, 825, 868, 879, 881, 980, 986, 1066, 1140, 1186, 1226, 1286, 1289, 1296, 1312, 1357, 1453, 1458, 1462, 1462, 1470, 1472, 1474, 1480, 1490, 3024, 3027, 3029, 3032, 3046, 3080, 3104, 3106, 3107, 3110, 3110, 3112, 3129, 3139, 3152
Zero-point energy: 5.336 eV
Entropy at 298.15 K (vibrations below 60 cm^-1 counted as 60): 510.5 J/(mol K)
Rotational constants (GHz): 1.179, 0.446, 0.369

24
CS[C@@H](Br)C[Si](C)(C)C C6H15BrSSi
H 1.96 -3.06 -0.81
Si -0.27 1.24 0.13
H -1.93 -0.51 0.74
Br -1.79 -3.02 -1.03
H 0.78 1.18 -2.13
H 2.14 -3.78 0.80
H -2.00 -0.11 -0.96
C -0.53 -1.57 -0.50
C 1.14 1.26 -1.10
H -0.43 1.27 2.59
H 1.10 0.57 2.08
H -0.89 3.63 -0.03
H 0.86 2.32 2.03
C -1.41 2.69 -0.19
H 0.06 -1.44 -1.40
C 1.42 -3.41 0.06
H 1.70 2.20 -1.02
H -1.79 2.69 -1.21
H 1.83 0.45 -0.91
C 0.38 1.36 1.87
H 0.74 -4.21 -0.21
S 0.52 -2.07 0.85
C -1.31 -0.32 -0.14
H -2.27 2.66 0.48

## O/N=C(/CCF)c1ccccc1, C9H10FNO

Frequencies (harmonic, cm-1): 36, 42, 82, 105, 184, 206, 267, 300, 354, 405, 414, 466, 495, 508, 604, 627, 662, 708, 737, 785, 860, 874, 933, 954, 988, 991, 1008, 1018, 1049, 1059, 1098, 1106, 1128, 1174, 1201, 1235, 1281, 1307, 1326, 1357, 1363, 1408, 1426, 1465, 1480, 1521, 1532, 1627, 1651, 1700, 3040, 3062, 3111, 3125, 3177, 3186, 3196, 3207, 3215, 3842
Zero-point energy: 4.790 eV
Entropy at 298.15 K (vibrations below 60 cm^-1 counted as 60): 436.1 J/(mol K)
Rotational constants (GHz): 1.281, 0.695, 0.585

22
O/N=C(/CCF)c1ccccc1 C9H10FNO
C 1.47 -0.48 0.17
N 0.42 2.09 -1.27
H 1.48 -2.20 3.09
C -0.05 -0.84 2.47
C 1.90 -1.35 1.16
H -2.70 -0.68 -2.35
C -1.59 0.87 -1.34
F -0.79 -0.68 -2.96
O 1.68 2.27 -0.67
H -1.43 0.56 1.59
H -2.35 0.96 -0.56
C 0.27 0.22 0.32
C -0.22 1.11 -0.76
H -1.78 1.62 -2.10
C 1.14 -1.53 2.32
C -0.49 0.02 1.47
H -1.50 -1.29 -1.19
H -0.65 -0.97 3.36
H 2.06 -0.34 -0.73
H 2.01 3.04 -1.14
H 2.83 -1.89 1.04
C -1.71 -0.52 -1.93

## O/N=C(\CCF)c1ccccc1, C9H10FNO

Frequencies (harmonic, cm-1): 44, 75, 95, 122, 178, 208, 304, 324, 379, 406, 410, 428, 449, 516, 619, 635, 677, 706, 760, 786, 862, 881, 927, 943, 987, 994, 1008, 1018, 1049, 1066, 1089, 1107, 1118, 1174, 1205, 1235, 1281, 1306, 1323, 1358, 1378, 1416, 1424, 1475, 1483, 1525, 1538, 1623, 1652, 1676, 3066, 3076, 3122, 3144, 3183, 3193, 3204, 3214, 3216, 3846
Zero-point energy: 4.805 eV
Entropy at 298.15 K (vibrations below 60 cm^-1 counted as 60): 431.2 J/(mol K)
Rotational constants (GHz): 1.544, 0.646, 0.481

22
O/N=C(\CCF)c1ccccc1 C9H10FNO
C 0.67 -0.25 -1.29
H 0.24 -1.23 -1.40
H 1.64 -0.31 -3.19
H 2.13 3.31 -0.97
C 0.93 1.80 -0.04
C -0.53 -1.52 1.19
C -1.84 -2.13 0.71
H -1.89 -3.18 0.99
C 0.40 0.51 -0.15
C 1.45 0.28 -2.31
H -2.17 0.95 3.15
H 0.30 -2.03 0.70
H -2.69 -1.59 1.12
C -0.44 -0.04 0.94
H 0.73 2.38 0.85
C 1.98 1.56 -2.20
H 2.59 1.96 -2.99
C 1.72 2.31 -1.06
H -0.46 -1.70 2.26
N -1.06 0.82 1.67
F -1.92 -2.06 -0.67
O -1.79 0.19 2.69

## O=C(O)C(=O)Cc1ccccc1, C9H8O3

Frequencies (harmonic, cm-1): 28, 56, 65, 110, 198, 240, 332, 407, 410, 423, 478, 533, 570, 621, 628, 708, 717, 757, 764, 802, 860, 871, 936, 953, 991, 1009, 1019, 1051, 1085, 1118, 1175, 1199, 1202, 1217, 1273, 1309, 1334, 1366, 1416, 1474, 1490, 1532, 1634, 1650, 1763, 1840, 3082, 3147, 3177, 3186, 3194, 3202, 3211, 3661
Zero-point energy: 4.183 eV
Entropy at 298.15 K (vibrations below 60 cm^-1 counted as 60): 425.0 J/(mol K)
Rotational constants (GHz): 1.811, 0.607, 0.530

20
O=C(O)C(=O)Cc1ccccc1 C9H8O3
H -1.48 -2.57 -2.40
C -0.28 -1.35 0.92
C -0.65 2.42 0.65
C 1.62 1.85 0.09
H -1.01 -1.46 1.71
C -0.94 1.08 0.87
C 0.63 2.81 0.26
C 0.06 0.12 0.70
O -2.07 -1.97 -0.57
H 2.61 2.14 -0.21
C 0.09 -2.32 -1.46
H 0.62 -1.91 1.16
C -0.88 -1.89 -0.35
H -1.93 0.78 1.17
H 0.85 3.85 0.10
H -1.43 3.17 0.79
H 2.10 -0.25 0.16
C 1.33 0.51 0.31
O -0.53 -2.67 -2.58
O 1.28 -2.35 -1.31